Calculated positions (Å), a relaxed molecule. Atoms in no particular order

atom,x (Å),y (Å),z (Å)
C1,3.986,2.184,-2.333
O2,-4.293,-2.163,3.103
H3,4.067,-0.147,-0.937
H4,2.212,-1.332,0.159
C5,-0.410,-0.660,0.220
H6,4.634,2.640,-1.584
C7,-1.889,-2.352,-0.841
C8,0.495,1.284,-1.120
H9,-2.654,-2.634,-1.550
N10,-4.046,-1.150,3.745
O11,-4.622,-0.816,4.775
H12,1.352,2.875,-2.267
C13,0.722,0.094,-0.432
C14,-2.335,-0.548,2.169
H15,-1.888,-0.319,-1.374
S16,-1.108,0.466,1.499
H17,3.623,2.975,-2.985
C18,2.847,1.454,-1.682
H19,-0.505,1.697,-1.172
H20,-1.476,-3.134,-0.216
H21,-2.591,-1.452,1.629
C22,3.066,0.263,-0.991
H23,-0.008,-1.527,0.744
C24,2.019,-0.408,-0.372
C25,-3.003,-0.257,3.287
H26,4.598,1.506,-2.927
C27,-1.464,-1.093,-0.744
H28,-2.870,0.597,3.929
C29,1.546,1.952,-1.735

Bonds of each atom but hydrogen, with their lengths:
C1: H6 1.090, H17 1.087, C18 1.501, H26 1.090
O2: N10 1.224
C5: C13 1.508, S16 1.841, H23 1.090, C27 1.493
C7: H9 1.080, H20 1.083, C27 1.332
C8: C13 1.393, H19 1.083, C29 1.389
N10: O2 1.224, O11 1.226, C25 1.447
O11: N10 1.226
C13: C5 1.508, C8 1.393, C24 1.392
C14: S16 1.727, H21 1.084, C25 1.334
S16: C5 1.841, C14 1.727
C18: C1 1.501, C22 1.394, C29 1.394
C22: H3 1.083, C18 1.394, C24 1.389
C24: H4 1.083, C13 1.392, C22 1.389
C25: N10 1.447, C14 1.334, H28 1.077
C27: C5 1.493, C7 1.332, H15 1.084
C29: C8 1.389, H12 1.083, C18 1.394

Double bonds: O2=N10, C7=C27, C14=C25
Aromatic bonds: C8:C13, C8:C29, C13:C24, C18:C22, C18:C29, C22:C24

SMILES: C=C[C@H](S/C=C/[N+](=O)[O-])c1ccc(C)cc1

Atoms in the order of the SMILES: C7, C27, C5, S16, C14, C25, N10, O2, O11, C13, C24, C22, C18, C1, C29, C8